Effects of one substituent (calculated, isolated molecules, 298.15 K, ±0.6 kcal/mol)

Bond dissociation enthalpy

| substituent | molecule | product | bond dissociation enthalpy (kcal/mol) |
| --- | --- | --- | --- |
| H | CSC(C)OC(C)=O | [CH2]C(=O)OC(C)SC + [H] | 98.5 |
| silyl | CSC(C[SiH3])OC(C)=O | [CH2]C(=O)OC(C[SiH3])SC + [H] | 98.5 |
| isopropyl | CSC(CC(C)C)OC(C)=O | [CH2]C(=O)OC(CC(C)C)SC + [H] | 98.5 |
| phenoxy | CSC(COc1ccccc1)OC(C)=O | [CH2]C(=O)OC(COc1ccccc1)SC + [H] | 98.7 |
| 4-fluorophenyl | CSC(Cc1ccc(F)cc1)OC(C)=O | [CH2]C(=O)OC(Cc1ccc(F)cc1)SC + [H] | 98.8 |
| 4-aminophenyl | CSC(Cc1ccc(N)cc1)OC(C)=O | [CH2]C(=O)OC(Cc1ccc(N)cc1)SC + [H] | 99.3 |

| substituent | molecule | product | bond dissociation enthalpy (kcal/mol) |
| --- | --- | --- | --- |
| dimethylamino | CN(C)c1coc([N+](=O)[O-])n1 | CN(C)c1[c]oc([N+](=O)[O-])n1 + [H] | 114.5 |
| ethyl | CCc1coc([N+](=O)[O-])n1 | CCc1[c]oc([N+](=O)[O-])n1 + [H] | 121.9 |
| methyl | Cc1coc([N+](=O)[O-])n1 | Cc1[c]oc([N+](=O)[O-])n1 + [H] | 122.1 |
| vinyl | C=Cc1coc([N+](=O)[O-])n1 | C=Cc1[c]oc([N+](=O)[O-])n1 + [H] | 122.1 |
| H | O=[N+]([O-])c1ncco1 | O=[N+]([O-])c1nc[c]o1 + [H] | 122.2 |
| cyclopropyl | O=[N+]([O-])c1nc(C2CC2)co1 | O=[N+]([O-])c1nc(C2CC2)[c]o1 + [H] | 122.3 |
| methylthio | CSc1coc([N+](=O)[O-])n1 | CSc1[c]oc([N+](=O)[O-])n1 + [H] | 123.0 |
| methoxycarbonyl | COC(=O)c1coc([N+](=O)[O-])n1 | COC(=O)c1[c]oc([N+](=O)[O-])n1 + [H] | 123.4 |
| carboxy | O=C(O)c1coc([N+](=O)[O-])n1 | O=C(O)c1[c]oc([N+](=O)[O-])n1 + [H] | 123.5 |
| hydroxy | O=[N+]([O-])c1nc(O)co1 | O=[N+]([O-])c1nc(O)[c]o1 + [H] | 124.1 |
| fluoro | O=[N+]([O-])c1nc(F)co1 | O=[N+]([O-])c1nc(F)[c]o1 + [H] | 124.4 |
| nitro | O=[N+]([O-])c1coc([N+](=O)[O-])n1 | O=[N+]([O-])c1[c]oc([N+](=O)[O-])n1 + [H] | 124.8 |

Proton affinity

| substituent | molecule | product | proton affinity (kcal/mol) |
| --- | --- | --- | --- |
| fluoro | O=C1C=C(F)C(=O)O1 | O=C1OC(=[OH+])C=C1F | 177.4 |
| carbamoyl | NC(=O)C1=CC(=O)OC1=O | NC(=O)C1=CC(=[OH+])OC1=O | 179.4 |
| fluoromethyl | O=C1C=C(CF)C(=O)O1 | O=C1OC(=[OH+])C=C1CF | 179.5 |
| methoxycarbonyl | COC(=O)C1=CC(=O)OC1=O | COC(=O)C1=CC(=[OH+])OC1=O | 183.6 |
| mercapto | O=C1C=C(S)C(=O)O1 | O=C1OC(=[OH+])C=C1S | 187.0 |
| 4-cyanophenyl | N#Cc1ccc(C2=CC(=O)OC2=O)cc1 | N#Cc1ccc(C2=CC(=[OH+])OC2=O)cc1 | 187.2 |
| dimethylphosphino | CP(C)C1=CC(=O)OC1=O | CP(C)C1=CC(=[OH+])OC1=O | 189.2 |
| methoxy | COC1=CC(=O)OC1=O | COC1=CC(=[OH+])OC1=O | 191.4 |
| 2-thienyl | O=C1C=C(c2cccs2)C(=O)O1 | O=C1OC(=[OH+])C=C1c1cccs1 | 195.9 |
| 4-methylphenyl | Cc1ccc(C2=CC(=O)OC2=O)cc1 | Cc1ccc(C2=CC(=[OH+])OC2=O)cc1 | 196.8 |
| 4-methoxyphenyl | COc1ccc(C2=CC(=O)OC2=O)cc1 | COc1ccc(C2=CC(=[OH+])OC2=O)cc1 | 200.9 |
| 4-aminophenyl | Nc1ccc(C2=CC(=O)OC2=O)cc1 | Nc1ccc(C2=CC(=[OH+])OC2=O)cc1 | 206.5 |